Calculated forces (±0.009 eV/Å), one bond to hydrogen stretched or pressed. Atoms in the order of the SMILES, hydrogens last

| molecule | bond | relaxed length (Å) | length (Å) | force on H, away from its neighbour (eV/Å) | energy above the relaxed shape (eV) |
| --- | --- | --- | --- | --- | --- |
| Fc1ccc(/C=C\Cc2ccccc2)cc1 | C3–H17 | 1.080 | 0.994 | 3.902 | 0.154 |
| N#CCC1=C[C@H]1c1ccc(C#N)cc1 | C8–H19 | 1.081 | 1.190 | -2.780 | 0.166 |
| C=C[C@H](CN)C[C@@H](C=C)OC | C9–H24 | 1.081 | 1.406 | -4.773 | 1.048 |
| CO/C(C[C@H]1CO1)=N/CC1CCC1 | C6–H21 | 1.083 | 1.300 | -4.083 | 0.546 |
| CC[C@H]1C[C@@H]1c1ccc([N+](=O)[O-])cc1 | C2–H19 | 1.093 | 0.961 | 6.263 | 0.361 |
| CCC[C@H](Br)CN | C4–H15 | 1.090 | 1.003 | 3.644 | 0.144 |